**Tautomers (calculated, isolated molecules, 298.15 K, from a machine-learned potential, ±0.5 kcal/mol)**

| tautomer A | tautomer B | ΔH (A to B) (kcal/mol) | ΔG (A to B) (kcal/mol) |
| --- | --- | --- | --- |
| O=C1CC(=C(O)O)C(O)=N1 | O=C1CC(C(=O)O)C(=O)N1 | -30.8 | -30.7 |
| O=C(O)C1C=C(O)NC1=O | O=C1CC(C(=O)O)C(=O)N1 | -23.2 | -23.1 |
| O=C(O)c1cc(O)[nH]c1O | O=C1CC(C(=O)O)C(=O)N1 | -22.1 | -21.9 |
| O=C(O)C1=C(O)N=C(O)C1 | O=C1CC(C(=O)O)C(=O)N1 | -19.3 | -19.8 |
| OC1=NC(O)=C(C2CC2)C1 | O=C1CC(C2CC2)C(=O)N1 | -31.3 | -31.0 |
| O=C1CC(C2CC2)=C(O)N1 | O=C1CC(C2CC2)C(=O)N1 | -21.7 | -21.0 |
| O=C1NC(O)=CC1C1CC1 | O=C1CC(C2CC2)C(=O)N1 | -23.8 | -23.3 |
| Oc1cc(C2CC2)c(O)[nH]1 | O=C1CC(C2CC2)C(=O)N1 | -35.4 | -34.2 |
| OC1=CC(C2CCC2)C(O)=N1 | O=C1CC(C2CCC2)C(=O)N1 | -33.1 | -33.3 |
| O=C1CC(C2CCC2)=C(O)N1 | O=C1CC(C2CCC2)C(=O)N1 | -25.3 | -24.8 |
| O=C1CC(C2CCC2)C(O)=N1 | O=C1CC(C2CCC2)C(=O)N1 | -16.2 | -16.4 |
| O=C1NC(O)=CC1C1CCC1 | O=C1CC(C2CCC2)C(=O)N1 | -24.1 | -23.8 |
| O=C1N=C(O)CC1C1CO1 | O=C1CC(C2CO2)C(=O)N1 | -16.1 | -16.2 |
| Oc1cc(C2CO2)c(O)[nH]1 | O=C1CC(C2CO2)C(=O)N1 | -32.5 | -31.9 |
| O=C1CC(C2CO2)C(O)=N1 | O=C1CC(C2CO2)C(=O)N1 | -17.3 | -17.4 |
| O=C1NC(O)=CC1C1CO1 | O=C1CC(C2CO2)C(=O)N1 | -24.1 | -23.6 |
| OCC1C=C(O)N=C1O | O=C1CC(CO)C(=O)N1 | -33.7 | -33.7 |
| O=C1NC(O)=CC1CO | O=C1CC(CO)C(=O)N1 | -23.5 | -23.3 |
| O=C1CC(CO)=C(O)N1 | O=C1CC(CO)C(=O)N1 | -22.5 | -21.4 |
| O=C1N=C(O)CC1CO | O=C1CC(CO)C(=O)N1 | -15.7 | -15.8 |
| O=C1CC(Cl)=C(O)N1 | O=C1CC(Cl)C(=O)N1 | -20.9 | -20.2 |
| O=C1CC(Cl)C(O)=N1 | O=C1CC(Cl)C(=O)N1 | -15.6 | -15.7 |
| OC1=NC(O)=C(Cl)C1 | O=C1CC(Cl)C(=O)N1 | -30.6 | -30.7 |
| OC1=CC(Cl)C(O)=N1 | O=C1CC(Cl)C(=O)N1 | -32.3 | -32.5 |